Calculated conformers of C=CC/C(=N\O)C(F)(F)F (isolated molecules, atoms numbered as in the SMILES, hydrogens last, ±0.1 kcal/mol):

conformer,shape,relative energy (kcal/mol)
1,C1-C2-C3-C4 -118°; C2-C3-C4-N5 -77°; C4-N5-O6-H16 -178°; C3-C4-C7-F8 -176°,0.00
2,C1-C2-C3-C4 114°; C2-C3-C4-N5 -84°; C4-N5-O6-H16 -180°; C3-C4-C7-F8 -53°,0.32
3,C1-C2-C3-C4 4°; C2-C3-C4-N5 -82°; C4-N5-O6-H16 -179°; C3-C4-C7-F8 -176°,0.44
4,C1-C2-C3-C4 -122°; C2-C3-C4-N5 176°; C4-N5-O6-H16 -180°; C3-C4-C7-F8 -179°,1.90